Relaxed molecules: computed positions (pm); atoms in the order of the SMILES, hydrogens last

CC(C)[C@@H](CC#N)C(=O)O

21
CC(C)[C@@H](CC#N)C(=O)O
C -4.0 165.6 65.1
C 68.8 33.3 44.0
C 195.0 53.7 -39.1
C -21.6 -76.8 -16.0
C -141.3 -110.7 73.7
C -98.9 -149.1 208.2
N -63.0 -179.2 313.9
C -75.6 -36.3 -151.1
O -179.3 22.1 -169.4
O 6.4 -72.0 -251.8
H 64.2 237.9 109.4
H -89.3 155.8 132.1
H -39.8 206.7 -29.3
H 99.1 -5.0 141.8
H 262.8 121.3 12.7
H 172.0 97.4 -136.2
H 247.0 -40.4 -56.3
H 39.7 -165.9 -29.9
H -208.6 -25.5 80.2
H -198.4 -193.0 30.8
H -35.1 -39.9 -333.0

Double bond: C8=O9
Triple bond: C6#N7

Angles: C1–C2–C3 111°, C1–C2–C4 113°, C3–C2–C4 112°, C2–C4–C5 113°, C2–C4–C8 111°, C5–C4–C8 108°, C4–C5–C6 112°, C5–C6–N7 179°, C4–C8–O9 125°, C4–C8–O10 112°, O9–C8–O10 123°

C4 [C@@H]: H18, C5, C8 clockwise seen from C2

C=C[C@@H](CC(C)=O)N/C=C\CC

29
C=C[C@@H](CC(C)=O)N/C=C\CC
C 37.7 149.2 -334.7
C 28.9 191.2 -208.6
C -50.2 127.0 -98.2
C -121.5 -0.9 -140.4
C -205.2 -61.1 -29.6
C -253.3 -202.0 -51.5
O -231.6 0.4 71.7
N 36.6 107.6 18.1
C 137.9 12.6 5.6
C 176.9 -73.1 101.1
C 114.1 -83.0 237.0
C 176.0 14.4 337.5
H -13.1 60.6 -370.0
H 96.7 203.8 -407.0
H 83.0 280.0 -178.1
H -126.0 198.7 -66.0
H -49.9 -76.1 -174.5
H -188.7 18.1 -224.6
H -294.1 -213.8 -151.8
H -327.6 -228.1 23.1
H -168.0 -269.4 -43.0
H -19.3 94.6 101.3
H 189.4 15.3 -89.6
H 263.7 -134.2 80.3
H 124.9 -185.0 274.4
H 6.5 -64.4 230.4
H 164.7 117.1 302.9
H 282.7 -5.0 349.0
H 129.1 5.5 435.3

Double bonds: C1=C2, C5=O7, C9=C10

Angles: C1–C2–C3 127°, C2–C3–C4 114°, C2–C3–N8 109°, C4–C3–N8 113°, C3–C4–C5 113°, C4–C5–C6 116°, C4–C5–O7 122°, C6–C5–O7 122°, C3–N8–C9 117°, N8–C9–C10 126°, C9–C10–C11 124°, C10–C11–C12 113°

C3 [C@@H]: H16, C4, N8 clockwise seen from C2
C9=C10 Z: N8 and C11 on the same side

O=C(O)COC(=O)/C=C\c1ccc(F)cc1

25
O=C(O)COC(=O)/C=C\c1ccc(F)cc1
O -168.0 -214.1 73.6
C -264.6 -151.5 39.7
O -390.4 -182.4 74.7
C -263.3 -26.0 -44.5
O -133.3 3.0 -91.4
C -90.8 -79.0 -190.3
O -161.2 -163.9 -239.1
C 45.8 -49.8 -237.7
C 147.9 8.6 -172.9
C 159.7 52.9 -33.4
C 104.6 -18.4 73.5
C 121.3 25.7 204.0
C 193.5 141.6 226.4
F 209.3 184.8 352.5
C 251.3 213.8 123.6
C 235.0 167.4 -6.4
H -385.6 -262.1 128.8
H -333.7 -37.8 -126.7
H -293.1 58.2 17.3
H 61.2 -82.5 -339.5
H 237.3 24.6 -232.4
H 48.7 -109.1 55.6
H 80.0 -28.8 287.6
H 307.9 303.0 145.5
H 280.4 221.7 -88.1

Double bonds: O1=C2, C6=O7, C8=C9
Aromatic bonds: C10:C11, C10:C16, C11:C12, C12:C13, C13:C15, C15:C16

Angles: O1–C2–O3 124°, O1–C2–C4 126°, O3–C2–C4 110°, C2–C4–O5 111°, C4–O5–C6 114°, O5–C6–O7 123°, O5–C6–C8 114°, O7–C6–C8 123°, C6–C8–C9 129°, C8–C9–C10 131°, C9–C10–C11 123°, C9–C10–C16 118°, C11–C10–C16 119°, C10–C11–C12 121°, C11–C12–C13 119°, C12–C13–F14 119°, C12–C13–C15 122°, F14–C13–C15 119°, C13–C15–C16 118°, C10–C16–C15 121°

C8=C9 Z: C6 and C10 on the same side

N#Cc1ccc(CC(=O)OC[SiH3])cc1

25
N#Cc1ccc(CC(=O)OC[SiH3])cc1
N -263.5 369.0 293.2
C -205.5 312.6 210.3
C -133.7 242.7 107.7
C 5.6 234.9 113.4
C 74.6 167.0 14.0
C 6.3 106.9 -91.5
C 80.6 28.2 -196.6
C 72.5 -118.4 -161.2
O -9.2 -195.4 -204.7
O 165.2 -150.2 -69.6
C 155.4 -284.0 -15.1
Si 33.4 -286.4 129.2
C -132.9 114.9 -96.1
C -203.1 182.4 2.7
H 58.6 281.8 195.0
H 182.4 160.4 18.5
H 184.7 59.2 -200.5
H 34.5 41.3 -294.2
H 256.1 -308.6 17.9
H 126.2 -353.3 -93.8
H 18.5 -425.7 175.6
H 87.3 -203.1 238.3
H -96.3 -232.3 85.3
H -186.5 67.1 -176.9
H -310.9 188.9 -0.9

Double bond: C8=O9
Triple bond: N1#C2
Aromatic bonds: C3:C4, C3:C14, C4:C5, C5:C6, C6:C13, C13:C14

Angles: N1–C2–C3 180°, C2–C3–C4 120°, C2–C3–C14 120°, C4–C3–C14 120°, C3–C4–C5 120°, C4–C5–C6 121°, C5–C6–C7 121°, C5–C6–C13 119°, C7–C6–C13 120°, C6–C7–C8 108°, C7–C8–O9 125°, C7–C8–O10 111°, O9–C8–O10 124°, C8–O10–C11 115°, O10–C11–Si12 110°, C6–C13–C14 121°, C3–C14–C13 120°